**Geometry of COC(=O)c1ccc(N(C)C)cc1, C10H13NO2, computed (isolated molecules, Å, at the energy minimum)**

26
COC(=O)c1ccc(N(C)C)cc1
C -3.0055 1.9296 -3.5358
H 3.6079 0.0374 0.8760
H 0.9238 -1.1168 3.6181
H 2.1762 0.2894 -0.6367
H 0.3594 1.0565 -2.0630
H 3.2930 -1.6473 0.4281
H 2.5123 -1.8518 3.4776
H -3.6058 2.6749 -3.0204
H 1.1302 -2.5771 2.6377
H -0.7070 -0.9801 2.3015
C -0.4522 -0.5305 1.3553
H -3.6417 1.0922 -3.8106
H -2.5340 2.3571 -4.4135
C 1.1612 0.1805 -0.2893
C -2.3320 0.9344 -1.5394
O -1.9332 1.4883 -2.7006
O -3.4962 0.8243 -1.2347
C 1.5974 -1.6320 2.9356
H 3.9253 -1.2434 2.0340
C 0.1304 0.6170 -1.1037
C -1.1990 0.4900 -0.7049
C -1.4721 -0.0916 0.5318
C 3.2497 -0.9210 1.2474
N 1.9194 -0.7901 1.8027
H -2.5031 -0.1978 0.8376
C 0.8956 -0.3921 0.9694

Rotational constants (GHz): 2.521, 0.361, 0.318